Computed bonds broken and formed (gas phase, 298.15 K, bond dissociation enthalpies in kJ/mol, ±2 kJ/mol)

C#Cc1ccc(O)s1 + CCl (chloromethane) → Cc1ccc(O)s1 + C#CCl (chloroacetylene); broken C-C in C#Cc1ccc(O)s1 606, C-Cl in CCl (chloromethane) 350; formed C-C in Cc1ccc(O)s1 453, C-Cl in C#CCl (chloroacetylene) 459; ΔH 956 - 912 = 44 kJ/mol